## Enthalpies of isomers (calculated, isolated molecules, 298.15 K)

### C4H7FO2 (±0.007 eV)

isomer	ΔH relative to the lowest isomer listed (eV)
COO/C=C/CF	0.000
COO/C=C\CF	0.061

### C3H3N3O (±0.007 eV)

isomer	ΔH relative to the lowest isomer listed (eV)
[N-]=[N+]=N/C=C/C=O	0.000
[N-]=[N+]=N/C=C\C=O	0.062

### C4H5FN2O (±0.016 eV)

isomer	ΔH relative to the lowest isomer listed (eV)
OCc1nc(F)c[nH]1	0.000
OCc1c[nH]c(F)n1	0.011
COc1nc(F)c[nH]1	0.230
COc1c[nH]c(F)n1	0.392

### C5H9ClN2O2 (±0.02 eV)

isomer	ΔH relative to the lowest isomer listed (eV)
CN(CCl)C(=O)CC(N)=O	0.000
CN(CC(N)=O)C(=O)CCl	0.186
CC(=O)CNC(=O)[C@@H](N)Cl	0.336
N=C(CC(N)=O)OCCCl	0.463
O=C(O)N1CCN(Cl)CC1	1.212
NC(=O)[C@@H]1CN(Cl)CCO1	1.717
NC/C=N/OC(=O)CCCl	2.411
CC(=O)N[C@@H](CCCl)N=O	2.546
CC(=O)NC[C@@H](CCl)N=O	2.641
O=[N+]([O-])N1CCC(Cl)CC1	3.775
CN(/C=C/[N+](=O)[O-])CCCl	4.239
CN(/C=C/CCl)C[N+](=O)[O-]	4.274

### C12H13ClN2 (±0.03 eV)

isomer	ΔH relative to the lowest isomer listed (eV)
CC(C)(C)c1cc(Cl)cc2ncncc12	0.000
C=C(C)C[C@@](N)(C#N)c1ccc(Cl)cc1	0.838
C=CC[C@@](N)(C#N)Cc1ccc(Cl)cc1	0.872
C=CCC[C@@](N)(C#N)c1ccc(Cl)cc1	0.959

### C14H17N7O2Si (±0.015 eV)

isomer	ΔH relative to the lowest isomer listed (eV)
C[Si](C)(C)/C(=C/c1cnc(C#CO)nn1)COc1cnnc(N)n1	0.000
C[Si](C)(C)/C(=C\c1cnc(C#CO)nn1)COc1cnnc(N)n1	0.063

### C5H11BrO2S (±0.008 eV)

isomer	ΔH relative to the lowest isomer listed (eV)
C[S@@](=O)CC[C@H](Br)CO	0.000
C[S@@](=O)CC[C@@H](Br)CO	0.057

### C6H5NO3 (±0.02 eV)

isomer	ΔH relative to the lowest isomer listed (eV)
N#CCCC(=C=O)C(=O)O	0.000
N#CCC(=O)/C=C/C(=O)O	0.174
COC(=O)CC(=C=O)C#N	0.840
CC(=O)OC(=C=O)CC#N	1.036
N#CC(=O)/C=C/[C@@H](O)C=O	1.351
C#C/C=C/C(=O)C[N+](=O)[O-]	4.852
CC#CC(=C=O)C[N+](=O)[O-]	4.867
C#CCC(=C=O)C[N+](=O)[O-]	5.107